Conformers (computed, isolated molecules, atoms numbered as in the SMILES, hydrogens last, ±0.1 kcal/mol)

**NCc1c[nH]c(O)n1**

conformer: shape | energy above the lowest (kcal/mol)
1: H9-N1-C2-C3 -57°; N1-C2-C3-C4 -119°; N5-C6-O7-H15 -180° | 0.00
2: H9-N1-C2-C3 -170°; N1-C2-C3-C4 -118°; N5-C6-O7-H15 179° | 0.88
3: H9-N1-C2-C3 62°; N1-C2-C3-C4 -108°; N5-C6-O7-H15 179° | 2.49

**O=C(O[C@H]1CNC[C@H]2CCNC[C@H]21)[C@@H]1C[C@H](F)N[C@H](C(F)(F)F)C1**

1: O1-C2-O3-C4 -2°; C2-O3-C4-C5 152°; O1-C2-C14-C15 84°; N18-C19-C20-F21 61°; O3 on C4 equatorial; C9 on C8 equatorial; C12 on C13 axial; C7 on C8 axial; C4 on C13 equatorial; C2 on C14 equatorial; F17 on C16 equatorial; C20 on C19 equatorial | 0.00
2: O1-C2-O3-C4 -1°; C2-O3-C4-C5 153°; O1-C2-C14-C15 13°; N18-C19-C20-F21 62°; O3 on C4 equatorial; C9 on C8 equatorial; C12 on C13 axial; C7 on C8 axial; C4 on C13 equatorial; C2 on C14 equatorial; F17 on C16 equatorial; C20 on C19 equatorial | 0.16
3: O1-C2-O3-C4 -1°; C2-O3-C4-C5 154°; O1-C2-C14-C15 48°; N18-C19-C20-F21 61°; O3 on C4 equatorial; C9 on C8 equatorial; C12 on C13 axial; C7 on C8 axial; C4 on C13 equatorial; C2 on C14 equatorial; F17 on C16 equatorial; C20 on C19 equatorial | 0.29
4: O1-C2-O3-C4 2°; C2-O3-C4-C5 -47°; O1-C2-C14-C15 21°; N18-C19-C20-F21 -178°; O3 on C4 equatorial; C9 on C8 equatorial; C12 on C13 axial; C7 on C8 axial; C4 on C13 equatorial; C2 on C14 equatorial; F17 on C16 equatorial; C20 on C19 equatorial | 4.10
5: O1-C2-O3-C4 -8°; C2-O3-C4-C5 144°; O1-C2-C14-C15 -24°; N18-C19-C20-F21 -66° | 4.19